Bond dissociation enthalpies, calculated (isolated molecules, 298.15 K, from a machine-learned potential, ±0.6 kcal/mol)

**N#Cc1ccc2cccc(CN)c2c1**

| bond | radicals formed | bond dissociation enthalpy (kcal/mol) |
| --- | --- | --- |
| C-C | [C]#N + NCc1cccc2cc[c]cc12 | 134.4 |
| C-C | N#Cc1ccc2ccc[c]c2c1 + [CH2]N | 96.1 |
| C-N | [CH2]c1cccc2ccc(C#N)cc12 + [NH2] (amino radical) | 72.2 |
| C-H | N#Cc1[c]cc2cccc(CN)c2c1 + [H] (hydrogen atom) | 114.6 |
| C-H | N#Cc1c[c]c2cccc(CN)c2c1 + [H] (hydrogen atom) | 113.5 |
| C-H | N#Cc1ccc2[c]ccc(CN)c2c1 + [H] (hydrogen atom) | 113.5 |
| C-H | N#Cc1ccc2c[c]cc(CN)c2c1 + [H] (hydrogen atom) | 112.9 |
| C-H | N#Cc1ccc2cc[c]c(CN)c2c1 + [H] (hydrogen atom) | 112.8 |
| C-H | N#Cc1ccc2cccc([CH]N)c2c1 + [H] (hydrogen atom) | 79.0 |
| N-H | N#Cc1ccc2cccc(C[NH])c2c1 + [H] (hydrogen atom) | 100.3 |
| C-H | N#Cc1[c]c2c(CN)cccc2cc1 + [H] (hydrogen atom) | 113.7 |

**N#Cc1ccc2cccc(S)c2c1**

| bond | radicals formed | bond dissociation enthalpy (kcal/mol) |
| --- | --- | --- |
| C-C | [C]#N + Sc1cccc2cc[c]cc12 | 133.4 |
| C-S | N#Cc1ccc2ccc[c]c2c1 + [SH] (sulfanyl radical) | 87.7 |
| C-H | N#Cc1[c]cc2cccc(S)c2c1 + [H] (hydrogen atom) | 114.5 |
| C-H | N#Cc1c[c]c2cccc(S)c2c1 + [H] (hydrogen atom) | 113.4 |
| C-H | N#Cc1ccc2[c]ccc(S)c2c1 + [H] (hydrogen atom) | 113.7 |
| C-H | N#Cc1ccc2c[c]cc(S)c2c1 + [H] (hydrogen atom) | 112.7 |
| C-H | N#Cc1ccc2cc[c]c(S)c2c1 + [H] (hydrogen atom) | 112.7 |
| S-H | N#Cc1ccc2cccc([S])c2c1 + [H] (hydrogen atom) | 79.0 |
| C-H | N#Cc1[c]c2c(S)cccc2cc1 + [H] (hydrogen atom) | 113.2 |

**N#Cc1ccc2cccc([N+](=O)[O-])c2c1**

| bond | radicals formed | bond dissociation enthalpy (kcal/mol) |
| --- | --- | --- |
| C-C | [C]#N + O=[N+]([O-])c1cccc2cc[c]cc12 | 132.4 |
| C-H | N#Cc1[c]cc2cccc([N+](=O)[O-])c2c1 + [H] (hydrogen atom) | 115.0 |
| C-H | N#Cc1c[c]c2cccc([N+](=O)[O-])c2c1 + [H] (hydrogen atom) | 114.0 |
| C-H | N#Cc1ccc2[c]ccc([N+](=O)[O-])c2c1 + [H] (hydrogen atom) | 113.9 |
| C-H | N#Cc1ccc2c[c]cc([N+](=O)[O-])c2c1 + [H] (hydrogen atom) | 114.0 |
| C-H | N#Cc1ccc2cc[c]c([N+](=O)[O-])c2c1 + [H] (hydrogen atom) | 115.5 |
| C-H | N#Cc1[c]c2c([N+](=O)[O-])cccc2cc1 + [H] (hydrogen atom) | 113.9 |
| C-N | N#Cc1ccc2ccc[c]c2c1 + O=[N+][O-] | 69.0 |

**N#Cc1ccc2ccccc2c1**

| bond | radicals formed | bond dissociation enthalpy (kcal/mol) |
| --- | --- | --- |
| C-C | [C]#N + [c]1ccc2ccccc2c1 | 134.0 |
| C-H | N#Cc1[c]cc2ccccc2c1 + [H] (hydrogen atom) | 114.7 |
| C-H | N#Cc1c[c]c2ccccc2c1 + [H] (hydrogen atom) | 113.6 |
| C-H | N#Cc1ccc2[c]cccc2c1 + [H] (hydrogen atom) | 113.4 |
| C-H | N#Cc1ccc2c[c]ccc2c1 + [H] (hydrogen atom) | 113.0 |
| C-H | N#Cc1ccc2cc[c]cc2c1 + [H] (hydrogen atom) | 113.1 |
| C-H | N#Cc1ccc2ccc[c]c2c1 + [H] (hydrogen atom) | 113.5 |
| C-H | N#Cc1[c]c2ccccc2cc1 + [H] (hydrogen atom) | 114.8 |

**N#Cc1cccc2ccc(-c3ccccc3)cc12**

| bond | radicals formed | bond dissociation enthalpy (kcal/mol) |
| --- | --- | --- |
| C-C | [C]#N + [c]1cccc2ccc(-c3ccccc3)cc12 | 134.9 |
| C-C | N#Cc1cccc2cc[c]cc12 + [c]1ccccc1 (phenyl radical) | 118.8 |
| C-H | N#Cc1[c]ccc2ccc(-c3ccccc3)cc12 + [H] (hydrogen atom) | 114.4 |
| C-H | N#Cc1c[c]cc2ccc(-c3ccccc3)cc12 + [H] (hydrogen atom) | 113.6 |
| C-H | N#Cc1cc[c]c2ccc(-c3ccccc3)cc12 + [H] (hydrogen atom) | 113.3 |
| C-H | N#Cc1cccc2[c]cc(-c3ccccc3)cc12 + [H] (hydrogen atom) | 113.4 |
| C-H | N#Cc1cccc2c[c]c(-c3ccccc3)cc12 + [H] (hydrogen atom) | 112.7 |
| C-H | N#Cc1cccc2ccc(-c3[c]cccc3)cc12 + [H] (hydrogen atom) | 112.2 |
| C-H | N#Cc1cccc2ccc(-c3c[c]ccc3)cc12 + [H] (hydrogen atom) | 112.7 |
| C-H | N#Cc1cccc2ccc(-c3cc[c]cc3)cc12 + [H] (hydrogen atom) | 113.1 |
| C-H | N#Cc1cccc2ccc(-c3ccccc3)[c]c12 + [H] (hydrogen atom) | 114.0 |

**N#Cc1cccc2ccc(Br)cc12**

| bond | radicals formed | bond dissociation enthalpy (kcal/mol) |
| --- | --- | --- |
| C-C | [C]#N + Brc1ccc2ccc[c]c2c1 | 134.2 |
| C-Br | N#Cc1cccc2cc[c]cc12 + [Br] (bromine atom) | 81.8 |
| C-H | N#Cc1[c]ccc2ccc(Br)cc12 + [H] (hydrogen atom) | 114.6 |
| C-H | N#Cc1c[c]cc2ccc(Br)cc12 + [H] (hydrogen atom) | 113.8 |
| C-H | N#Cc1cc[c]c2ccc(Br)cc12 + [H] (hydrogen atom) | 113.5 |
| C-H | N#Cc1cccc2[c]cc(Br)cc12 + [H] (hydrogen atom) | 113.6 |
| C-H | N#Cc1cccc2c[c]c(Br)cc12 + [H] (hydrogen atom) | 114.4 |
| C-H | N#Cc1cccc2ccc(Br)[c]c12 + [H] (hydrogen atom) | 115.5 |